Isomers, calculated (gas phase, 298.15 K)

C9H10N4O3S (±0.03 eV):

{"isomer": "NS(=O)(=O)c1cnnn1[C@H](O)c1ccccc1", "relative_enthalpy_ev": 0.000}
{"isomer": "NS(=O)(=O)Cc1[nH]nnc1Oc1ccccc1", "relative_enthalpy_ev": 0.100}
{"isomer": "C[C@H](Oc1ncnc2cnncc12)S(C)(=O)=O", "relative_enthalpy_ev": 0.236}
{"isomer": "NS(=O)(=O)C/C(=N\\O)n1cc2ccccc2n1", "relative_enthalpy_ev": 0.940}
{"isomer": "CS(=O)(=O)CCOc1nnnc2cnccc12", "relative_enthalpy_ev": 1.029}
{"isomer": "C[C@H](CS(=O)(=O)c1cccnn1)c1ncon1", "relative_enthalpy_ev": 1.483}
{"isomer": "CS[C@H](N)C(=O)c1[nH]c([N+](=O)[O-])c(C)c1C#N", "relative_enthalpy_ev": 1.667}
{"isomer": "C#C[C@H](C(=O)c1[nH]ncc1SC)N(O)C(N)=O", "relative_enthalpy_ev": 2.067}
{"isomer": "C#C[C@H]1OCCC[C@@H](C(=O)Oc2nn[nH]n2)S1", "relative_enthalpy_ev": 2.554}
{"isomer": "CS(=O)(=O)C#Cc1cncc(NN)c1/C=N/O", "relative_enthalpy_ev": 3.649}

C7H13O2P (±0.009 eV):

{"isomer": "CP(C)[C@H]1CC[C@@H]1C(=O)O", "relative_enthalpy_ev": 0.000}
{"isomer": "CP(C)[C@H]1CC[C@H]1C(=O)O", "relative_enthalpy_ev": 0.063}

C13H15N3O5 (±0.013 eV):

{"isomer": "CCc1nccc(NCC=O)c1OC(=O)[C@H]1O[C@H]1/C=N/O", "relative_enthalpy_ev": 0.000}
{"isomer": "CCc1nccc(NCC=O)c1OC(=O)[C@H]1O[C@H]1/C=N\\O", "relative_enthalpy_ev": 0.002}
{"isomer": "CCc1nccc(NCC=O)c1OC(=O)[C@H]1O[C@@H]1/C=N/O", "relative_enthalpy_ev": 0.169}
{"isomer": "CCc1nccc(NCC=O)c1OC(=O)[C@H]1O[C@@H]1/C=N\\O", "relative_enthalpy_ev": 0.176}

C14H15F3 (±0.012 eV):

{"isomer": "C=C[C@@H](C[C@@H](C=C)C(F)(F)F)c1ccccc1", "relative_enthalpy_ev": 0.000}
{"isomer": "C=C[C@H](C[C@@H](C=C)C(F)(F)F)c1ccccc1", "relative_enthalpy_ev": 0.027}

C9H14F3NO (±0.01 eV):

{"isomer": "CN(C)[C@H]1CCC(=O)[C@@H](C(F)(F)F)C1", "relative_enthalpy_ev": 0.000}
{"isomer": "CN(C)[C@H]1CCC(=O)[C@H](C(F)(F)F)C1", "relative_enthalpy_ev": 0.035}

C7H12NOP (±0.02 eV):

{"isomer": "C=C(/C=C/C(N)=O)P(C)C", "relative_enthalpy_ev": 0.000}
{"isomer": "CC(=O)/N=C/C=C/P(C)C", "relative_enthalpy_ev": 0.341}
{"isomer": "CP(C)/C=C\\[C@H](O)CC#N", "relative_enthalpy_ev": 0.472}
{"isomer": "CP(C)C=C=CCC(N)=O", "relative_enthalpy_ev": 0.543}
{"isomer": "C=C[C@](O)(C#N)CP(C)C", "relative_enthalpy_ev": 0.610}
{"isomer": "C=CCC(=O)/N=C/P(C)C", "relative_enthalpy_ev": 0.714}
{"isomer": "CC(=O)NC=C=CP(C)C", "relative_enthalpy_ev": 0.732}
{"isomer": "CP(C)/C=C/OCCC#N", "relative_enthalpy_ev": 0.742}
{"isomer": "CP(C)CO/C=C/CC#N", "relative_enthalpy_ev": 0.923}
{"isomer": "CN(C)C[P@H]c1ccco1", "relative_enthalpy_ev": 1.236}
{"isomer": "C#CCOC(=N)CP(C)C", "relative_enthalpy_ev": 1.720}
{"isomer": "CP(C)/C=C/C=N/[C@H]1CO1", "relative_enthalpy_ev": 1.798}

C11H17N5O (±0.012 eV):

{"isomer": "N[C@H]1CC[C@H](/N=N/c2ccncc2)[C@@H](NO)C1", "relative_enthalpy_ev": 0.000}
{"isomer": "N[C@H]1CC[C@H](/N=N/c2ccncc2)[C@H](NO)C1", "relative_enthalpy_ev": 0.048}
{"isomer": "N[C@H]1CC[C@@H](/N=N/c2ccncc2)[C@@H](NO)C1", "relative_enthalpy_ev": 0.278}

C14H24N4O2 (±0.013 eV):

{"isomer": "NC[C@H]1N[C@H]2CO[C@H](O)C[C@@H]2C[C@@H]1CNc1ccc[nH]1", "relative_enthalpy_ev": 0.000}
{"isomer": "NC[C@H]1N[C@H]2CO[C@H](O)C[C@@H]2C[C@H]1CNc1ccc[nH]1", "relative_enthalpy_ev": 0.087}
{"isomer": "NC[C@H]1N[C@H]2CO[C@H](O)C[C@H]2C[C@@H]1CNc1ccc[nH]1", "relative_enthalpy_ev": 0.093}
{"isomer": "NC[C@H]1N[C@H]2CO[C@@H](O)C[C@H]2C[C@@H]1CNc1ccc[nH]1", "relative_enthalpy_ev": 0.192}